# Deprotonation enthalpies of O=S(=O)(CCO)NCc1ccccc1, computed (isolated molecules, 298.15 K, ±0.6 kcal/mol)

| ion formed | atom | deprotonation enthalpy (kcal/mol) |
| --- | --- | --- |
| O=S(=O)(CCO)[N-]Cc1ccccc1 | N | 337.9 |
| O=S(=O)([CH-]CO)NCc1ccccc1 | C | 358.5 |